Computed bonds broken and formed (gas phase, 298.15 K, bond dissociation enthalpies in kJ/mol, machine-learned potential, ±2 kJ/mol):

CC(=O)OC(CBr)c1ccccc1 + Br -> CC(=O)OC(Br)CBr + c1ccccc1; broken C-C in CC(=O)OC(CBr)c1ccccc1 410.1, Br-H in Br 364.7; formed C-Br in CC(=O)OC(Br)CBr 272.0, C-H in c1ccccc1 471.0; ΔH 774.8 - 743.0 = 31.8 kJ/mol

CC(=O)N=CCC(=O)O + OO -> O=C(O)CC=NC(=O)CO + O; broken C-H in CC(=O)N=CCC(=O)O 407.5, O-O in OO 209.5; formed C-O in O=C(O)CC=NC(=O)CO 378.1, H-O in O 496.4; ΔH 617.0 - 874.5 = -257.5 kJ/mol

CC(=O)NC1CC(OC(C)=O)CCC1S + O -> CO + CC(=O)NC1CC(OC=O)CCC1S; broken C-C in CC(=O)NC1CC(OC(C)=O)CCC1S 394.3, O-H in O 496.4; formed C-O in CO 384.1, C-H in CC(=O)NC1CC(OC=O)CCC1S 411.7; ΔH 890.7 - 795.8 = 94.9 kJ/mol

CC(C=O)CCBr + BrBr -> Br + CC(C=O)C(Br)CBr; broken H-C in CC(C=O)CCBr 407.9, Br-Br in BrBr 192.5; formed H-Br in Br 364.7, C-Br in CC(C=O)C(Br)CBr 278.6; ΔH 600.4 - 643.3 = -42.9 kJ/mol

COC(=O)c1ccc(CN)nn1 + Cl -> COC(=O)c1nnc(CN)cc1Cl + [H][H]; broken C-H in COC(=O)c1ccc(CN)nn1 473.5, Cl-H in Cl 431.1; formed C-Cl in COC(=O)c1nnc(CN)cc1Cl 386.5, H-H in [H][H] 435.4; ΔH 904.6 - 821.9 = 82.7 kJ/mol